**Conformers, calculated (isolated molecules, atoms numbered as in the SMILES, hydrogens last, machine-learned potential, ±0.4 kJ/mol)**

**CC(=O)Oc1ccccc1S(C)(=O)=O**

conformer: shape | energy above the lowest (kJ/mol)
1: C1-C2-O4-C5 171°; C2-O4-C5-C6 115°; C9-C10-S11-C12 -81° | 0.00
2: C1-C2-O4-C5 167°; C2-O4-C5-C6 82°; C9-C10-S11-C12 113° | 0.81
3: C1-C2-O4-C5 -2°; C2-O4-C5-C6 89°; C9-C10-S11-C12 119° | 12.95

**CC(=O)c1ccccc1C(C)(C)C**

1: C1-C2-C4-C5 67°; C8-C9-C10-C11 104° | 0.00
2: C1-C2-C4-C5 -104°; C8-C9-C10-C11 97° | 12.48

**CC(=O)c1ccccc1C(C)C**

1: C1-C2-C4-C5 30°; C8-C9-C10-C11 84° | 0.00
2: C1-C2-C4-C5 130°; C8-C9-C10-C11 60° | 7.65
3: C1-C2-C4-C5 41°; C8-C9-C10-C11 98° | 10.27
4: C1-C2-C4-C5 101°; C8-C9-C10-C11 150° | 19.50

**CC(=O)c1ccccc1C1CC1**

1: C1-C2-C4-C5 -25°; C8-C9-C10-C11 35° | 0.00
2: C1-C2-C4-C5 137°; C8-C9-C10-C11 -74° | 6.32

**CC(=O)c1ccccc1N**

1: C1-C2-C4-C5 -2°; C8-C9-N10-H18 -13°; hydrogen bond N10-H···O3 1.89 Å | 0.00
2: C1-C2-C4-C5 154°; C8-C9-N10-H18 19° | 28.87

**CC(=O)c1ccccc1[N+](=O)[O-]**

1: C1-C2-C4-C5 116°; C8-C9-N10-O11 161° | 0.00
2: C1-C2-C4-C5 -113°; C8-C9-N10-O11 -162° | 0.06